# Effects of one substituent (computed, gas phase, 298.15 K, from a machine-learned potential, ±2 kJ/mol)

## Bond dissociation enthalpy

| substituent | molecule | product | bond dissociation enthalpy (kJ/mol) |
| --- | --- | --- | --- |
| methylthio | CSCNC(=O)NCF | CSC[N]C(=O)NCF + [H] | 429.4 |
| H | CNC(=O)NCF | C[N]C(=O)NCF + [H] | 430.8 |
| mercapto | O=C(NCF)NCS | O=C([N]CS)NCF + [H] | 431.2 |
| tert-butyl | CC(C)(C)CNC(=O)NCF | CC(C)(C)C[N]C(=O)NCF + [H] | 432.1 |
| methyl | CCNC(=O)NCF | CC[N]C(=O)NCF + [H] | 433.8 |
| isopropyl | CC(C)CNC(=O)NCF | CC(C)C[N]C(=O)NCF + [H] | 434.3 |
| cyclopropyl | O=C(NCF)NCC1CC1 | O=C([N]CC1CC1)NCF + [H] | 435.2 |
| cyano | N#CCNC(=O)NCF | N#CC[N]C(=O)NCF + [H] | 435.6 |
| carbamoyl | NC(=O)CNC(=O)NCF | NC(=O)C[N]C(=O)NCF + [H] | 435.9 |
| ethyl | CCCNC(=O)NCF | CCC[N]C(=O)NCF + [H] | 436.5 |
| phenyl | O=C(NCF)NCc1ccccc1 | O=C([N]Cc1ccccc1)NCF + [H] | 437.4 |
| trifluoromethyl | O=C(NCF)NCC(F)(F)F | O=C([N]CC(F)(F)F)NCF + [H] | 437.6 |
| amino | NCNC(=O)NCF | NC[N]C(=O)NCF + [H] | 438.0 |
| bromo | O=C(NCF)NCBr | O=C([N]CBr)NCF + [H] | 438.1 |
| aminomethyl | NCCNC(=O)NCF | NCC[N]C(=O)NCF + [H] | 438.3 |
| hydroxymethyl | O=C(NCF)NCCO | O=C([N]CCO)NCF + [H] | 439.7 |
| ethynyl | C#CCNC(=O)NCF | C#CC[N]C(=O)NCF + [H] | 439.9 |
| vinyl | C=CCNC(=O)NCF | C=CC[N]C(=O)NCF + [H] | 440.0 |
| carboxy | O=C(O)CNC(=O)NCF | O=C(O)C[N]C(=O)NCF + [H] | 442.5 |
| methoxycarbonyl | COC(=O)CNC(=O)NCF | COC(=O)C[N]C(=O)NCF + [H] | 442.6 |
| dimethylamino | CN(C)CNC(=O)NCF | CN(C)C[N]C(=O)NCF + [H] | 442.7 |
| acetyl | CC(=O)CNC(=O)NCF | CC(=O)C[N]C(=O)NCF + [H] | 443.0 |
| hydroxy | O=C(NCO)NCF | O=C([N]CO)NCF + [H] | 443.1 |
| benzyl | O=C(NCF)NCCc1ccccc1 | O=C([N]CCc1ccccc1)NCF + [H] | 443.3 |
| fluoro | O=C(NCF)NCF | O=C([N]CF)NCF + [H] | 444.0 |
| methoxy | COCNC(=O)NCF | COC[N]C(=O)NCF + [H] | 444.3 |
| chloro | O=C(NCF)NCCl | O=C([N]CCl)NCF + [H] | 445.9 |
| methylsulfonyl | CS(=O)(=O)CNC(=O)NCF | CS(=O)(=O)C[N]C(=O)NCF + [H] | 447.2 |
| acetoxy | CC(=O)OCNC(=O)NCF | CC(=O)OC[N]C(=O)NCF + [H] | 449.7 |
| formyl | O=CCNC(=O)NCF | O=CC[N]C(=O)NCF + [H] | 450.0 |
| acetamido | CC(=O)NCNC(=O)NCF | CC(=O)NC[N]C(=O)NCF + [H] | 452.0 |
| nitro | O=C(NCF)NC[N+](=O)[O-] | O=C([N]C[N+](=O)[O-])NCF + [H] | 453.8 |

| substituent | molecule | product | bond dissociation enthalpy (kJ/mol) |
| --- | --- | --- | --- |
| phenyl | SCC#CCc1ccccc1 | SCC#C[CH]c1ccccc1 + [H] | 328.5 |
| vinyl | C=CCC#CCS | C=C[CH]C#CCS + [H] | 329.6 |
| ethynyl | C#CCC#CCS | C#C[CH]C#CCS + [H] | 335.7 |
| dimethylamino | CN(C)CC#CCS | CN(C)[CH]C#CCS + [H] | 338.8 |
| amino | NCC#CCS | N[CH]C#CCS + [H] | 339.8 |
| acetamido | CC(=O)NCC#CCS | CC(=O)N[CH]C#CCS + [H] | 342.0 |
| methylthio | CSCC#CCS | CS[CH]C#CCS + [H] | 343.5 |
| formyl | O=CCC#CCS | O=C[CH]C#CCS + [H] | 344.4 |
| cyano | N#CCC#CCS | N#C[CH]C#CCS + [H] | 347.8 |
| acetyl | CC(=O)CC#CCS | CC(=O)[CH]C#CCS + [H] | 348.0 |
| hydroxy | OCC#CCS | O[CH]C#CCS + [H] | 348.5 |
| mercapto | SCC#CCS | S[CH]C#CCS + [H] | 348.6 |
| carboxy | O=C(O)CC#CCS | O=C(O)[CH]C#CCS + [H] | 354.3 |
| methoxycarbonyl | COC(=O)CC#CCS | COC(=O)[CH]C#CCS + [H] | 354.3 |
| methoxy | COCC#CCS | CO[CH]C#CCS + [H] | 355.4 |
| cyclopropyl | SCC#CCC1CC1 | SCC#C[CH]C1CC1 + [H] | 360.1 |
| nitro | O=[N+]([O-])CC#CCS | O=[N+]([O-])[CH]C#CCS + [H] | 360.2 |
| carbamoyl | NC(=O)CC#CCS | NC(=O)[CH]C#CCS + [H] | 360.9 |
| chloro | SCC#CCCl | SCC#C[CH]Cl + [H] | 362.5 |
| acetoxy | CC(=O)OCC#CCS | CC(=O)O[CH]C#CCS + [H] | 363.9 |
| bromo | SCC#CCBr | SCC#C[CH]Br + [H] | 367.3 |
| methyl | CCC#CCS | C[CH]C#CCS + [H] | 368.4 |
| ethyl | CCCC#CCS | CC[CH]C#CCS + [H] | 370.1 |
| fluoro | FCC#CCS | F[CH]C#CCS + [H] | 370.3 |
| benzyl | SCC#CCCc1ccccc1 | SCC#C[CH]Cc1ccccc1 + [H] | 370.8 |
| isopropyl | CC(C)CC#CCS | CC(C)[CH]C#CCS + [H] | 373.6 |
| tert-butyl | CC(C)(C)CC#CCS | CC(C)(C)[CH]C#CCS + [H] | 375.1 |
| aminomethyl | NCCC#CCS | NC[CH]C#CCS + [H] | 375.3 |
| hydroxymethyl | OCCC#CCS | OC[CH]C#CCS + [H] | 377.8 |
| H | CC#CCS | [CH2]C#CCS + [H] | 379.8 |
| methylsulfonyl | CS(=O)(=O)CC#CCS | CS(=O)(=O)[CH]C#CCS + [H] | 381.2 |
| trifluoromethyl | FC(F)(F)CC#CCS | FC(F)(F)[CH]C#CCS + [H] | 381.6 |

## Hydrolysis of the C(=O)-N bond with O

| substituent | molecule | product | reaction enthalpy (kJ/mol) |
| --- | --- | --- | --- |
| fluoro | O=C(NCF)c1cccc(CO)c1 | NCF + O=C(O)c1cccc(CO)c1 | -8.5 |
| chloro | O=C(NCCl)c1cccc(CO)c1 | NCCl + O=C(O)c1cccc(CO)c1 | 3.2 |
| bromo | O=C(NCBr)c1cccc(CO)c1 | NCBr + O=C(O)c1cccc(CO)c1 | 3.5 |
| cyano | N#CCNC(=O)c1cccc(CO)c1 | N#CCN + O=C(O)c1cccc(CO)c1 | 10.7 |
| trifluoromethyl | O=C(NCC(F)(F)F)c1cccc(CO)c1 | NCC(F)(F)F + O=C(O)c1cccc(CO)c1 | 11.4 |
| nitro | O=C(NC[N+](=O)[O-])c1cccc(CO)c1 | NC[N+](=O)[O-] + O=C(O)c1cccc(CO)c1 | 13.6 |
| methoxy | COCNC(=O)c1cccc(CO)c1 | COCN + O=C(O)c1cccc(CO)c1 | 14.5 |
| ethynyl | C#CCNC(=O)c1cccc(CO)c1 | C#CCN + O=C(O)c1cccc(CO)c1 | 16.9 |
| acetoxy | CC(=O)OCNC(=O)c1cccc(CO)c1 | CC(=O)OCN + O=C(O)c1cccc(CO)c1 | 18.0 |
| mercapto | O=C(NCS)c1cccc(CO)c1 | NCS + O=C(O)c1cccc(CO)c1 | 20.5 |
| methylsulfonyl | CS(=O)(=O)CNC(=O)c1cccc(CO)c1 | CS(=O)(=O)CN + O=C(O)c1cccc(CO)c1 | 20.5 |
| methylthio | CSCNC(=O)c1cccc(CO)c1 | CSCN + O=C(O)c1cccc(CO)c1 | 20.8 |
| carboxy | O=C(O)CNC(=O)c1cccc(CO)c1 | NCC(=O)O + O=C(O)c1cccc(CO)c1 | 21.2 |
| vinyl | C=CCNC(=O)c1cccc(CO)c1 | C=CCN + O=C(O)c1cccc(CO)c1 | 21.5 |
| hydroxymethyl | O=C(NCCO)c1cccc(CO)c1 | NCCO + O=C(O)c1cccc(CO)c1 | 22.0 |
| dimethylamino | CN(C)CNC(=O)c1cccc(CO)c1 | CN(C)CN + O=C(O)c1cccc(CO)c1 | 22.4 |
| methoxycarbonyl | COC(=O)CNC(=O)c1cccc(CO)c1 | COC(=O)CN + O=C(O)c1cccc(CO)c1 | 22.7 |
| hydroxy | O=C(NCO)c1cccc(CO)c1 | NCO + O=C(O)c1cccc(CO)c1 | 22.8 |
| formyl | O=CCNC(=O)c1cccc(CO)c1 | NCC=O + O=C(O)c1cccc(CO)c1 | 23.6 |
| cyclopropyl | O=C(NCC1CC1)c1cccc(CO)c1 | NCC1CC1 + O=C(O)c1cccc(CO)c1 | 24.0 |
| H | CNC(=O)c1cccc(CO)c1 | CN + O=C(O)c1cccc(CO)c1 | 24.0 |
| methyl | CCNC(=O)c1cccc(CO)c1 | CCN + O=C(O)c1cccc(CO)c1 | 24.5 |
| amino | NCNC(=O)c1cccc(CO)c1 | NCN + O=C(O)c1cccc(CO)c1 | 24.7 |
| phenyl | O=C(NCc1ccccc1)c1cccc(CO)c1 | NCc1ccccc1 + O=C(O)c1cccc(CO)c1 | 24.8 |
| ethyl | CCCNC(=O)c1cccc(CO)c1 | CCCN + O=C(O)c1cccc(CO)c1 | 25.3 |
| isopropyl | CC(C)CNC(=O)c1cccc(CO)c1 | CC(C)CN + O=C(O)c1cccc(CO)c1 | 25.5 |
| acetyl | CC(=O)CNC(=O)c1cccc(CO)c1 | CC(=O)CN + O=C(O)c1cccc(CO)c1 | 27.1 |
| tert-butyl | CC(C)(C)CNC(=O)c1cccc(CO)c1 | CC(C)(C)CN + O=C(O)c1cccc(CO)c1 | 28.1 |
| aminomethyl | NCCNC(=O)c1cccc(CO)c1 | NCCN + O=C(O)c1cccc(CO)c1 | 28.6 |